Computed conformers (gas phase, atoms numbered as in the SMILES, hydrogens last, ±0.4 kJ/mol)

C=C[C@@H]1OCO[C@@H]2[C@@H](Br)CCC[C@@]2(F)[C@@H](Br)[C@@H]1OCC

conformer: shape | energy above the lowest (kJ/mol)
- 1: C1-C2-C3-O4 2°; C15-C17-O18-C19 126°; C17-O18-C19-C20 180°; O6 on C7 equatorial; Br9 on C8 equatorial; F14 on C13 axial; C15 on C13 equatorial | 0.0
- 2: C1-C2-C3-O4 149°; C15-C17-O18-C19 -66°; C17-O18-C19-C20 178°; O6 on C7 equatorial; Br9 on C8 equatorial; F14 on C13 axial; C15 on C13 equatorial | 7.2
- 3: C1-C2-C3-O4 146°; C15-C17-O18-C19 78°; C17-O18-C19-C20 -179°; O6 on C7 equatorial; Br9 on C8 equatorial; F14 on C13 axial; C15 on C13 equatorial | 7.9
- 4: C1-C2-C3-O4 1°; C15-C17-O18-C19 94°; C17-O18-C19-C20 -177°; O6 on C7 equatorial; Br9 on C8 equatorial; F14 on C13 axial; C15 on C13 equatorial | 9.0
- 5: C1-C2-C3-O4 -110°; C15-C17-O18-C19 107°; C17-O18-C19-C20 -72°; O6 on C7 equatorial; Br9 on C8 equatorial; F14 on C13 axial; C15 on C13 equatorial | 9.0

C=C[C@@H]1OCO[C@H]2[C@H](Br)CCC[C@@]2(F)[C@@H](Br)[C@@H]1OCC

- 1: C1-C2-C3-O4 0°; C15-C17-O18-C19 93°; C17-O18-C19-C20 -175°; O6 on C7 axial; Br9 on C8 axial; F14 on C13 axial; C15 on C13 equatorial | 0.0
- 2: C1-C2-C3-O4 -118°; C15-C17-O18-C19 94°; C17-O18-C19-C20 81°; O6 on C7 axial; Br9 on C8 axial; F14 on C13 axial; C15 on C13 equatorial | 12.1
- 3: C1-C2-C3-O4 130°; C15-C17-O18-C19 93°; C17-O18-C19-C20 81°; O6 on C7 axial; Br9 on C8 axial; F14 on C13 axial; C15 on C13 equatorial | 14.4
- 4: C1-C2-C3-O4 0°; C15-C17-O18-C19 96°; C17-O18-C19-C20 -176° | 15.0
- 5: C1-C2-C3-O4 0°; C15-C17-O18-C19 98°; C17-O18-C19-C20 79° | 19.4

CC(=O)/C=C/C=N/C=O

- 1: C1-C2-C4-C5 0°; C4-C5-C6-N7 -180°; C6-N7-C8-O9 48° | 0.0
- 2: C1-C2-C4-C5 178°; C4-C5-C6-N7 179°; C6-N7-C8-O9 47° | 2.7
- 3: C1-C2-C4-C5 1°; C4-C5-C6-N7 6°; C6-N7-C8-O9 -47° | 11.2
- 4: C1-C2-C4-C5 -180°; C4-C5-C6-N7 -1°; C6-N7-C8-O9 -180° | 14.4

CC(=O)/C=C/C=N\C=O

- 1: C1-C2-C4-C5 1°; C4-C5-C6-N7 179°; C6-N7-C8-O9 64° | 0.0
- 2: C1-C2-C4-C5 176°; C4-C5-C6-N7 -179°; C6-N7-C8-O9 -70° | 4.0
- 3: C1-C2-C4-C5 -179°; C4-C5-C6-N7 37°; C6-N7-C8-O9 -88° | 11.5
- 4: C1-C2-C4-C5 4°; C4-C5-C6-N7 35°; C6-N7-C8-O9 75° | 17.8

CC(=O)/C=C\C=N/C=O

- 1: C1-C2-C4-C5 163°; C4-C5-C6-N7 176°; C6-N7-C8-O9 72° | 0.0
- 2: C1-C2-C4-C5 4°; C4-C5-C6-N7 -179°; C6-N7-C8-O9 69° | 10.2
- 3: C1-C2-C4-C5 -10°; C4-C5-C6-N7 -79°; C6-N7-C8-O9 85° | 18.9

CC(=O)/C=C\C=N\C=O

- 1: C1-C2-C4-C5 -162°; C4-C5-C6-N7 -176°; C6-N7-C8-O9 55° | 0.0
- 2: C1-C2-C4-C5 -178°; C4-C5-C6-N7 179°; C6-N7-C8-O9 177° | 3.7
- 3: C1-C2-C4-C5 -4°; C4-C5-C6-N7 -180°; C6-N7-C8-O9 46° | 8.4
- 4: C1-C2-C4-C5 76°; C4-C5-C6-N7 9°; C6-N7-C8-O9 49° | 17.2